# Proton affinities, calculated (isolated molecules, 298.15 K, ±0.7 kcal/mol)

## CC(=O)C(NO)N(c1nc(Cl)no1)C(F)(F)NCC(=O)O

ion formed	atom	proton affinity (kcal/mol)
CC(=O)C(NO)N(c1[nH+]c(Cl)no1)C(F)(F)NCC(=O)O	N	220.2
CC(=O)C([NH2+]O)N(c1nc(Cl)no1)C(F)(F)NCC(=O)O	N	214.3
CC(=O)C(NO)N(c1nc(Cl)no1)C(F)(F)[NH2+]CC(=O)O	N	213.4
CC(=O)C(NO)[NH+](c1nc(Cl)no1)C(F)(F)NCC(=O)O	N	200.3

## COCOC(=O)C=C[SiH3]

ion formed	atom	proton affinity (kcal/mol)
COCOC(=[OH+])C=C[SiH3]	O	202.0

## COC(=O)c1cccc(S(=O)(=O)NC[N+](=O)[O-])c1

ion formed	atom	proton affinity (kcal/mol)
COC(=[OH+])c1cccc(S(=O)(=O)NC[N+](=O)[O-])c1	O	205.2
COC(=O)c1cccc(S(=O)(=[OH+])NC[N+](=O)[O-])c1	O	192.8
C[OH+]C(=O)c1cccc(S(=O)(=O)NC[N+](=O)[O-])c1	O	189.2